# Conformers, calculated (gas phase, atoms numbered as in the SMILES, hydrogens last, machine-learned potential, ±0.4 kJ/mol)

## COCSC(=O)CCCl

conformer: shape, ΔE (kJ/mol)
1: C1-O2-C3-S4 -71°; O2-C3-S4-C5 101°; C3-S4-C5-O6 1°; S4-C5-C7-C8 137°; C5-C7-C8-Cl9 -67°, 0.0
2: C1-O2-C3-S4 -73°; O2-C3-S4-C5 101°; C3-S4-C5-O6 1°; S4-C5-C7-C8 -141°; C5-C7-C8-Cl9 69°, 1.9
3: C1-O2-C3-S4 -73°; O2-C3-S4-C5 101°; C3-S4-C5-O6 -1°; S4-C5-C7-C8 173°; C5-C7-C8-Cl9 180°, 2.6

## O=C(CC(=O)c1cc2ncnnc2cn1)Nc1[nH]ccc1O

1: O1-C2-C3-C4 -102°; C2-C3-C4-O5 98°; C3-C4-C6-C7 -179°; O1-C2-N16-C17 3°; C2-N16-C17-N18 -5°; hydrogen bond N16-H···N15 2.02 Å; hydrogen bond N18-H···O1 2.10 Å, 0.0
2: O1-C2-C3-C4 -180°; C2-C3-C4-O5 -1°; C3-C4-C6-C7 179°; O1-C2-N16-C17 0°; C2-N16-C17-N18 -1°; hydrogen bond N16-H···O5 1.90 Å; hydrogen bond N18-H···O1 2.05 Å, 3.4
3: O1-C2-C3-C4 33°; C2-C3-C4-O5 -122°; C3-C4-C6-C7 -172°; O1-C2-N16-C17 -1°; C2-N16-C17-N18 3°; hydrogen bond N18-H···O1 2.08 Å, 5.5

## C=Cn1cc([C@H](/C=N\O)c2cccc(C(N)=O)c2)c(F)n1

1: C1-C2-N3-C4 180°; C4-C5-C6-C7 -8°; C5-C6-C7-N8 82°; C7-N8-O9-H28 177°; C5-C6-C10-C11 -147°, 0.0
2: C1-C2-N3-C4 180°; C4-C5-C6-C7 -119°; C5-C6-C7-N8 130°; C7-N8-O9-H28 -178°; C5-C6-C10-C11 176°, 0.1
3: C1-C2-N3-C4 178°; C4-C5-C6-C7 -121°; C5-C6-C7-N8 96°; C7-N8-O9-H28 179°; C5-C6-C10-C11 174°, 1.2
4: C1-C2-N3-C4 -179°; C4-C5-C6-C7 1°; C5-C6-C7-N8 130°; C7-N8-O9-H28 -178°; C5-C6-C10-C11 24°, 3.6
5: C1-C2-N3-C4 0°; C4-C5-C6-C7 -123°; C5-C6-C7-N8 132°; C7-N8-O9-H28 179°; C5-C6-C10-C11 -6°, 5.6

## CCOc1c(C(=O)O)cc([Si](C)(C)C)cc1C(=O)OC

1: C1-C2-O3-C4 175°; C2-O3-C4-C5 106°; C4-C5-C6-O7 -173°; C5-C6-O8-H26 -1°; C9-C10-Si11-C12 -10°, 0.0
2: C1-C2-O3-C4 -80°; C2-O3-C4-C5 108°; C4-C5-C6-O7 -169°; C5-C6-O8-H26 -6°; C9-C10-Si11-C12 -89°, 2.3
3: C1-C2-O3-C4 76°; C2-O3-C4-C5 85°; C4-C5-C6-O7 -167°; C5-C6-O8-H26 -4°; C9-C10-Si11-C12 178°, 7.4
4: C1-C2-O3-C4 -173°; C2-O3-C4-C5 -94°; C4-C5-C6-O7 -166°; C5-C6-O8-H26 180°; C9-C10-Si11-C12 -180°, 7.9

## NS(=O)(=O)[C@H]1C[C@H](/C=C(/F)c2cnn[nH]2)C[C@@H]1Br

1: H19-N1-S2-O3 -10°; N1-S2-C5-C6 70°; C6-C7-C8-C9 95°; C8-C9-C11-C12 -8°, 0.0
2: H19-N1-S2-O3 139°; N1-S2-C5-C6 -176°; C6-C7-C8-C9 137°; C8-C9-C11-C12 6°, 3.6
3: H19-N1-S2-O3 -7°; N1-S2-C5-C6 71°; C6-C7-C8-C9 135°; C8-C9-C11-C12 17°, 4.0
4: H19-N1-S2-O3 125°; N1-S2-C5-C6 -58°; C6-C7-C8-C9 130°; C8-C9-C11-C12 18°, 8.4

## NS(=O)(=O)[C@H]1C[C@H](/C=C(\F)c2cnn[nH]2)C[C@H]1Br

1: H19-N1-S2-O3 149°; N1-S2-C5-C6 -48°; C6-C7-C8-C9 126°; C8-C9-C11-C12 -1°, 0.0
2: H19-N1-S2-O3 -11°; N1-S2-C5-C6 -162°; C6-C7-C8-C9 124°; C8-C9-C11-C12 0°, 3.0
3: H19-N1-S2-O3 18°; N1-S2-C5-C6 -48°; C6-C7-C8-C9 -55°; C8-C9-C11-C12 4°, 3.3
4: H19-N1-S2-O3 -7°; N1-S2-C5-C6 74°; C6-C7-C8-C9 123°; C8-C9-C11-C12 -2°, 5.0
5: H19-N1-S2-O3 15°; N1-S2-C5-C6 -48°; C6-C7-C8-C9 129°; C8-C9-C11-C12 -176°, 5.4